**Reaction thermochemistry (calculated, isolated molecules, 298.15 K, machine-learned potential, ±0.8 kcal/mol)**

| reaction | reaction enthalpy (kcal/mol) | Gibbs energy of reaction (kcal/mol) |
| --- | --- | --- |
| NCc1ccc2c(C3CC3)c[nH]c2c1 + chlorine, ClCl = NCc1ccc2c(C3CC3)c(Cl)[nH]c2c1 + hydrogen chloride, Cl | -28.2 | -27.7 |
| NCc1ccc2c(C=O)c[nH]c2c1 + water, O = NCc1ccc2c(C(O)O)c[nH]c2c1 | -1.6 | 9.4 |
| NCc1ccc2c(CN)c[nH]c2c1 + nitric acid, O[N+](=O)[O-] = NCc1ccc2c(CN)c[nH]c2c1[N+](=O)[O-] + water, O | -32.5 | -29.9 |
| NCc1ccc2c(CO)c[nH]c2c1 + chlorine, ClCl = NCc1ccc2c(C(O)Cl)c[nH]c2c1 + hydrogen chloride, Cl | -33.7 | -32.5 |